Distorted molecules, calculated positions (bohr), relaxed positions (bohr), forces (hartree/bohr, ±0.00018) and work on the way back, half of force times distance (hartree). Atoms in the order of the SMILES, hydrogens last

# C=C(C)C[C@H](CCl)C(=O)O

C1: at (1.027, 4.355, -1.836); relaxed (1.027, 4.355, -1.836); force (-0.0005, -0.0003, 0.0004); work (0.0000)
C2: at (-0.691, 2.759, -0.901); relaxed (-0.691, 2.759, -0.901); force (0.0005, 0.0004, -0.0008); work (0.0000)
C3: at (-2.691, 3.606, 0.922); relaxed (-2.691, 3.606, 0.922); force (0.0000, -0.0002, 0.0005); work (0.0000)
C4: at (-0.708, 0.017, -1.647); relaxed (-0.708, 0.017, -1.647); force (0.0002, -0.0005, 0.0003); work (0.0000)
C5: at (-0.031, -1.740, 0.543); relaxed (-0.031, -1.740, 0.543); force (0.0026, 0.0034, 0.0064); work (0.0000)
C6: at (2.563, -1.211, 1.665); relaxed (2.563, -1.211, 1.665); force (-0.0013, 0.0011, 0.0005); work (0.0000)
Cl7: at (5.019, -1.832, -0.568); relaxed (5.019, -1.832, -0.568); force (0.0003, -0.0001, -0.0004); work (0.0000)
C8: at (-0.263, -4.475, -0.256); relaxed (-0.263, -4.475, -0.256); force (0.0602, 0.0686, 0.1716); work (0.0000)
O9: at (-0.916, -5.149, -2.119); relaxed (-0.973, -5.208, -2.282); force (-0.0685, -0.0676, -0.1955); work (0.0199)
O10: at (0.393, -6.061, 1.632); relaxed (0.393, -6.061, 1.632); force (0.0058, -0.0055, 0.0169); work (0.0000)
H11: at (1.034, 6.331, -1.312); relaxed (1.034, 6.331, -1.312); force (0.0000, -0.0003, -0.0001); work (0.0000)
H12: at (2.456, 3.712, -3.149); relaxed (2.456, 3.712, -3.149); force (0.0000, 0.0002, 0.0001); work (0.0000)
H13: at (-4.569, 3.166, 0.191); relaxed (-4.569, 3.166, 0.191); force (-0.0001, -0.0001, 0.0000); work (0.0000)
H14: at (-2.581, 5.629, 1.263); relaxed (-2.581, 5.629, 1.263); force (0.0001, 0.0000, 0.0000); work (0.0000)
H15: at (-2.516, 2.643, 2.740); relaxed (-2.516, 2.643, 2.740); force (0.0000, 0.0002, -0.0004); work (0.0000)
H16: at (0.616, -0.309, -3.189); relaxed (0.616, -0.309, -3.189); force (0.0001, 0.0002, -0.0001); work (0.0000)
H17: at (-2.577, -0.512, -2.339); relaxed (-2.577, -0.512, -2.339); force (-0.0003, 0.0001, -0.0001); work (0.0000)
H18: at (-1.378, -1.490, 2.094); relaxed (-1.378, -1.490, 2.094); force (0.0002, 0.0006, 0.0002); work (0.0000)
H19: at (2.724, 0.770, 2.175); relaxed (2.724, 0.770, 2.175); force (0.0006, 0.0002, 0.0001); work (0.0000)
H20: at (2.933, -2.399, 3.291); relaxed (2.933, -2.399, 3.291); force (-0.0001, -0.0003, -0.0001); work (0.0000)
H21: at (0.214, -7.748, 0.969); relaxed (0.214, -7.748, 0.969); force (0.0001, -0.0002, 0.0004); work (0.0000)

Sum of the work: 0.0199 hartree. Energy above the relaxed shape: 0.0179 hartree

# O=C1OC[C@H](c2ccc(Cl)cc2)[C@@H]1[C@H]1CO1

O1: at (2.711, -4.621, -5.465); relaxed (2.652, -4.578, -5.437); force (-0.0222, 0.0338, 0.0293); work (0.0018)
C2: at (1.499, -2.955, -4.388); relaxed (1.452, -2.940, -4.442); force (0.0099, -0.0192, -0.0580); work (0.0012)
O3: at (0.478, -0.992, -5.729); relaxed (0.468, -0.975, -5.733); force (0.0036, -0.0046, 0.0068); work (-0.0001)
C4: at (-0.724, 0.774, -4.009); relaxed (-0.707, 0.779, -4.026); force (0.0093, -0.0228, -0.0050); work (0.0001)
C5: at (-1.374, -0.774, -1.717); relaxed (-1.401, -0.788, -1.703); force (-0.0299, 0.0007, 0.0112); work (0.0005)
C6: at (-1.914, 0.785, 0.718); relaxed (-1.898, 0.701, 0.666); force (0.0127, -0.0482, -0.0676); work (0.0039)
C7: at (-3.963, 0.098, 2.058); relaxed (-4.004, 0.120, 2.141); force (-0.0259, 0.0327, 0.0704); work (0.0038)
C8: at (-4.524, 1.412, 4.381); relaxed (-4.521, 1.422, 4.363); force (0.0029, -0.0154, -0.0277); work (0.0002)
C9: at (-2.932, 3.344, 5.090); relaxed (-2.905, 3.343, 5.116); force (0.0116, 0.0052, 0.0074); work (0.0003)
Cl10: at (-3.544, 4.965, 7.897); relaxed (-3.520, 4.980, 7.878); force (0.0013, -0.0016, -0.0046); work (0.0000)
C11: at (-0.765, 3.962, 3.694); relaxed (-0.798, 3.970, 3.682); force (-0.0191, -0.0162, -0.0187); work (0.0004)
C12: at (-0.336, 2.660, 1.405); relaxed (-0.304, 2.649, 1.469); force (0.0210, 0.0427, 0.0446); work (0.0015)
C13: at (0.749, -2.695, -1.717); relaxed (0.782, -2.719, -1.648); force (0.0242, -0.0122, 0.0436); work (0.0020)
C14: at (3.046, -1.878, -0.125); relaxed (3.034, -1.888, -0.117); force (0.0147, -0.0013, -0.0314); work (-0.0002)
C15: at (5.728, -2.346, -0.870); relaxed (5.645, -2.356, -0.881); force (-0.0519, 0.0099, -0.0135); work (0.0022)
O16: at (4.570, 0.084, -1.260); relaxed (4.522, 0.100, -1.190); force (-0.0030, -0.0001, 0.0110); work (0.0005)
H17: at (0.622, 2.169, -3.556); relaxed (0.649, 2.261, -3.588); force (0.0158, 0.0196, 0.0034); work (0.0011)
H18: at (-2.304, 1.570, -4.934); relaxed (-2.338, 1.578, -4.979); force (-0.0160, 0.0076, -0.0105); work (0.0005)
H19: at (-3.139, -1.850, -2.137); relaxed (-3.116, -1.841, -2.162); force (0.0111, 0.0079, 0.0019); work (0.0001)
H20: at (-5.227, -1.335, 1.542); relaxed (-5.270, -1.372, 1.545); force (-0.0113, -0.0196, -0.0117); work (0.0006)
H21: at (-6.145, 0.922, 5.539); relaxed (-6.155, 0.959, 5.495); force (0.0030, 0.0007, -0.0038); work (0.0001)
H22: at (0.450, 5.446, 4.272); relaxed (0.439, 5.471, 4.298); force (0.0081, 0.0096, 0.0058); work (0.0002)
H23: at (1.345, 3.166, 0.383); relaxed (1.362, 3.130, 0.389); force (0.0019, -0.0022, -0.0061); work (0.0000)
H24: at (0.175, -4.535, -0.965); relaxed (0.171, -4.562, -0.964); force (-0.0010, 0.0023, -0.0028); work (0.0000)
H25: at (2.682, -1.627, 1.827); relaxed (2.657, -1.652, 1.883); force (-0.0044, 0.0042, 0.0164); work (0.0005)
H26: at (7.069, -2.438, 0.562); relaxed (7.084, -2.445, 0.570); force (0.0237, -0.0007, 0.0205); work (0.0003)
H27: at (5.965, -3.303, -2.609); relaxed (6.024, -3.355, -2.622); force (0.0102, -0.0124, -0.0108); work (0.0007)

Sum of the work: 0.0220 hartree. Energy above the relaxed shape: 0.0219 hartree